**Computed bond lengths and angles (gas phase, atoms numbered as in the SMILES, hydrogens last)**

CC(=O)NCCc1cccc(C(C)(C)C)c1:

| bond | length (Å) |
| --- | --- |
| C1-C2 | 1.509 |
| C2=O3 | 1.220 |
| C2-N4 | 1.359 |
| N4-C5 | 1.449 |
| C5-C6 | 1.533 |
| C6-C7 | 1.502 |
| C7:C8 | 1.396 |
| C8:C9 | 1.386 |
| C9:C10 | 1.394 |
| C10:C11 | 1.394 |
| C11-C12 | 1.525 |
| C12-C13 | 1.533 |
| C12-C14 | 1.526 |
| C12-C15 | 1.533 |
| C11:C16 | 1.400 |
| C16:C7 | 1.391 |
| C1-H17 | 1.088 |
| C1-H18 | 1.088 |
| C1-H19 | 1.088 |
| N4-H20 | 1.004 |
| C5-H21 | 1.089 |
| C5-H22 | 1.088 |
| C6-H23 | 1.090 |
| C6-H24 | 1.091 |
| C8-H25 | 1.083 |
| C9-H26 | 1.081 |
| C10-H27 | 1.080 |
| C13-H28 | 1.090 |
| C13-H29 | 1.089 |
| C13-H30 | 1.091 |
| C14-H31 | 1.090 |
| C14-H32 | 1.090 |
| C14-H33 | 1.090 |
| C15-H34 | 1.091 |
| C15-H35 | 1.091 |
| C15-H36 | 1.090 |
| C16-H37 | 1.084 |

| angle | value (degrees) |
| --- | --- |
| C1-C2-O3 | 122.0 |
| C1-C2-N4 | 115.8 |
| O3-C2-N4 | 122.3 |
| C2-N4-C5 | 120.7 |
| N4-C5-C6 | 112.8 |
| C5-C6-C7 | 111.7 |
| C6-C7-C8 | 120.9 |
| C6-C7-C16 | 120.3 |
| C8-C7-C16 | 118.7 |
| C7-C8-C9 | 120.0 |
| C8-C9-C10 | 120.5 |
| C9-C10-C11 | 120.8 |
| C10-C11-C12 | 122.9 |
| C10-C11-C16 | 117.7 |

C#C[C@]1(C=O)C[C@H](NC(=O)[C@H]2CCOC2)C[C@H]2CCCC[C@@]21NN:

| bond | length (Å) |
| --- | --- |
| C1#C2 | 1.207 |
| C2-C3 | 1.466 |
| C3-C4 | 1.534 |
| C4=O5 | 1.206 |
| C3-C6 | 1.539 |
| C6-C7 | 1.524 |
| C7-N8 | 1.457 |
| N8-C9 | 1.355 |
| C9=O10 | 1.223 |
| C9-C11 | 1.519 |
| C11-C12 | 1.540 |
| C12-C13 | 1.537 |
| C13-O14 | 1.432 |
| O14-C15 | 1.424 |
| C7-C16 | 1.528 |
| C16-C17 | 1.524 |
| C17-C18 | 1.527 |
| C18-C19 | 1.523 |
| C19-C20 | 1.523 |
| C20-C21 | 1.524 |
| C21-C22 | 1.532 |
| C22-N23 | 1.463 |
| N23-N24 | 1.429 |
| C22-C3 | 1.584 |
| C15-C11 | 1.521 |
| C22-C17 | 1.545 |
| C1-H25 | 1.062 |
| C4-H26 | 1.100 |
| C6-H27 | 1.091 |
| C6-H28 | 1.090 |
| C7-H29 | 1.090 |
| N8-H30 | 1.010 |
| C11-H31 | 1.087 |
| C12-H32 | 1.088 |
| C12-H33 | 1.088 |
| C13-H34 | 1.091 |
| C13-H35 | 1.090 |
| C15-H36 | 1.088 |
| C15-H37 | 1.095 |
| C16-H38 | 1.091 |
| C16-H39 | 1.094 |
| C17-H40 | 1.097 |
| C18-H41 | 1.092 |
| C18-H42 | 1.092 |
| C19-H43 | 1.091 |
| C19-H44 | 1.095 |
| C20-H45 | 1.091 |
| C20-H46 | 1.091 |
| C21-H47 | 1.092 |
| C21-H48 | 1.089 |
| N23-H49 | 1.010 |
| N24-H50 | 1.010 |
| N24-H51 | 1.012 |

| angle | value (degrees) |
| --- | --- |
| C1-C2-C3 | 176.2 |
| C2-C3-C4 | 104.2 |
| C2-C3-C6 | 110.6 |
| C2-C3-C22 | 111.2 |
| C4-C3-C6 | 108.8 |
| C4-C3-C22 | 110.8 |
| C6-C3-C22 | 111.0 |
| C3-C4-O5 | 123.2 |
| C3-C6-C7 | 115.1 |
| C6-C7-N8 | 111.8 |
| C6-C7-C16 | 111.1 |
| N8-C7-C16 | 111.1 |
| C7-N8-C9 | 119.6 |
| N8-C9-O10 | 122.6 |

C#C[C@]1(C=O)C[C@H](NC(=O)[C@H]2CCOC2)C[C@@H]2CCCC[C@]21NN:

| bond | length (Å) |
| --- | --- |
| C1#C2 | 1.207 |
| C2-C3 | 1.468 |
| C3-C4 | 1.532 |
| C4=O5 | 1.206 |
| C3-C6 | 1.535 |
| C6-C7 | 1.534 |
| C7-N8 | 1.460 |
| N8-C9 | 1.353 |
| C9=O10 | 1.226 |
| C9-C11 | 1.519 |
| C11-C12 | 1.548 |
| C12-C13 | 1.540 |
| C13-O14 | 1.427 |
| O14-C15 | 1.422 |
| C7-C16 | 1.529 |
| C16-C17 | 1.525 |
| C17-C18 | 1.528 |
| C18-C19 | 1.523 |
| C19-C20 | 1.523 |
| C20-C21 | 1.524 |
| C21-C22 | 1.531 |
| C22-N23 | 1.463 |
| N23-N24 | 1.421 |
| C22-C3 | 1.587 |
| C15-C11 | 1.528 |
| C22-C17 | 1.544 |
| C1-H25 | 1.062 |
| C4-H26 | 1.102 |
| C6-H27 | 1.090 |
| C6-H28 | 1.088 |
| C7-H29 | 1.088 |
| N8-H30 | 1.009 |
| C11-H31 | 1.086 |
| C12-H32 | 1.087 |
| C12-H33 | 1.088 |
| C13-H34 | 1.087 |
| C13-H35 | 1.093 |
| C15-H36 | 1.087 |
| C15-H37 | 1.095 |
| C16-H38 | 1.089 |
| C16-H39 | 1.092 |
| C17-H40 | 1.097 |
| C18-H41 | 1.093 |
| C18-H42 | 1.091 |
| C19-H43 | 1.095 |
| C19-H44 | 1.091 |
| C20-H45 | 1.091 |
| C20-H46 | 1.092 |
| C21-H47 | 1.093 |
| C21-H48 | 1.091 |
| N23-H49 | 1.012 |
| N24-H50 | 1.013 |
| N24-H51 | 1.011 |

| angle | value (degrees) |
| --- | --- |
| C1-C2-C3 | 174.8 |
| C2-C3-C4 | 103.4 |
| C2-C3-C6 | 109.3 |
| C2-C3-C22 | 112.3 |
| C4-C3-C6 | 110.8 |
| C4-C3-C22 | 111.0 |
| C6-C3-C22 | 109.9 |
| C3-C4-O5 | 124.2 |
| C3-C6-C7 | 114.1 |
| C6-C7-N8 | 109.4 |
| C6-C7-C16 | 114.4 |
| N8-C7-C16 | 110.7 |
| C7-N8-C9 | 123.2 |
| N8-C9-O10 | 123.4 |

O=C(/C=C/Oc1ccccc1)Cc1ccccc1:

| bond | length (Å) |
| --- | --- |
| O1=C2 | 1.218 |
| C2-C3 | 1.467 |
| C3=C4 | 1.337 |
| C4-O5 | 1.351 |
| O5-C6 | 1.381 |
| C6:C7 | 1.389 |
| C7:C8 | 1.388 |
| C8:C9 | 1.393 |
| C9:C10 | 1.389 |
| C10:C11 | 1.393 |
| C2-C12 | 1.524 |
| C12-C13 | 1.511 |
| C13:C14 | 1.394 |
| C14:C15 | 1.392 |
| C15:C16 | 1.390 |
| C16:C17 | 1.392 |
| C17:C18 | 1.390 |
| C11:C6 | 1.390 |
| C18:C13 | 1.396 |
| C3-H19 | 1.081 |
| C4-H20 | 1.082 |
| C7-H21 | 1.080 |
| C8-H22 | 1.081 |
| C9-H23 | 1.080 |
| C10-H24 | 1.081 |
| C11-H25 | 1.082 |
| C12-H26 | 1.092 |
| C12-H27 | 1.089 |
| C14-H28 | 1.083 |
| C15-H29 | 1.081 |
| C16-H30 | 1.081 |
| C17-H31 | 1.081 |
| C18-H32 | 1.083 |

| angle | value (degrees) |
| --- | --- |
| O1-C2-C3 | 120.2 |
| O1-C2-C12 | 120.1 |
| C3-C2-C12 | 119.7 |
| C2-C3-C4 | 122.3 |
| C3-C4-O5 | 121.7 |
| C4-O5-C6 | 116.6 |
| O5-C6-C7 | 116.4 |
| O5-C6-C11 | 122.2 |
| C7-C6-C11 | 121.3 |
| C6-C7-C8 | 119.2 |
| C7-C8-C9 | 120.4 |
| C8-C9-C10 | 119.7 |
| C9-C10-C11 | 120.7 |
| C10-C11-C6 | 118.8 |

O=C(/C=C\Oc1ccccc1)Cc1ccccc1:

| bond | length (Å) |
| --- | --- |
| O1=C2 | 1.218 |
| C2-C3 | 1.477 |
| C3=C4 | 1.337 |
| C4-O5 | 1.357 |
| O5-C6 | 1.380 |
| C6:C7 | 1.388 |
| C7:C8 | 1.388 |
| C8:C9 | 1.393 |
| C9:C10 | 1.389 |
| C10:C11 | 1.392 |
| C2-C12 | 1.516 |
| C12-C13 | 1.511 |
| C13:C14 | 1.395 |
| C14:C15 | 1.391 |
| C15:C16 | 1.391 |
| C16:C17 | 1.391 |
| C17:C18 | 1.390 |
| C11:C6 | 1.388 |
| C18:C13 | 1.394 |
| C3-H19 | 1.081 |
| C4-H20 | 1.084 |
| C7-H21 | 1.080 |
| C8-H22 | 1.081 |
| C9-H23 | 1.080 |
| C10-H24 | 1.081 |
| C11-H25 | 1.081 |
| C12-H26 | 1.090 |
| C12-H27 | 1.090 |
| C14-H28 | 1.083 |
| C15-H29 | 1.081 |
| C16-H30 | 1.081 |
| C17-H31 | 1.081 |
| C18-H32 | 1.083 |

| angle | value (degrees) |
| --- | --- |
| O1-C2-C3 | 118.7 |
| O1-C2-C12 | 120.4 |
| C3-C2-C12 | 120.7 |
| C2-C3-C4 | 128.4 |
| C3-C4-O5 | 123.5 |
| C4-O5-C6 | 116.5 |
| O5-C6-C7 | 116.8 |
| O5-C6-C11 | 121.6 |
| C7-C6-C11 | 121.4 |
| C6-C7-C8 | 119.1 |
| C7-C8-C9 | 120.4 |
| C8-C9-C10 | 119.7 |
| C9-C10-C11 | 120.5 |
| C10-C11-C6 | 118.8 |

CC/C(=N/CN)OC:

| bond | length (Å) |
| --- | --- |
| C1-C2 | 1.518 |
| C2-C3 | 1.502 |
| C3=N4 | 1.265 |
| N4-C5 | 1.460 |
| C5-N6 | 1.445 |
| C3-O7 | 1.366 |
| O7-C8 | 1.420 |
| C1-H9 | 1.087 |
| C1-H10 | 1.087 |
| C1-H11 | 1.089 |
| C2-H12 | 1.092 |
| C2-H13 | 1.092 |
| C5-H14 | 1.091 |
| C5-H15 | 1.091 |
| N6-H16 | 1.012 |
| N6-H17 | 1.012 |
| C8-H18 | 1.085 |
| C8-H19 | 1.089 |
| C8-H20 | 1.089 |

| angle | value (degrees) |
| --- | --- |
| C1-C2-C3 | 112.7 |
| C2-C3-N4 | 121.8 |
| C2-C3-O7 | 118.5 |
| N4-C3-O7 | 119.8 |
| C3-N4-C5 | 117.7 |
| N4-C5-N6 | 113.1 |
| C3-O7-C8 | 119.7 |